Bonds broken and formed, calculated (gas phase, 298.15 K, bond dissociation enthalpies in kJ/mol, machine-learned potential, ±2 kJ/mol):

CN(C)c1ccncc1 + hydrogen peroxide (OO) -> CN(C)c1ccncc1O + water (O)
Broken: C-H in CN(C)c1ccncc1 468.4, O-O in hydrogen peroxide (OO) 209.5
Formed: C-O in CN(C)c1ccncc1O 456.1, H-O in water (O) 496.4
ΔH = 677.9 - 952.5 = -274.6 kJ/mol